Calculated conformers (gas phase, atoms numbered as in the SMILES, hydrogens last, from a machine-learned potential, ±0.4 kJ/mol)

O=C(CS)N[C@@H](O)Cc1nnncc1C(=O)N[C@H]1CCCCO1

conformer: shape | energy above the lowest (kJ/mol)
1: O1-C2-C3-S4 169°; C2-C3-S4-H26 -71°; O1-C2-N5-C6 3°; C2-N5-C6-O7 57°; N5-C6-O7-H29 -60°; N17 on C18 equatorial; hydrogen bond N5-H···N10 2.29 Å; hydrogen bond O7-H···O1 2.07 Å | 0.00
2: O1-C2-C3-S4 72°; C2-C3-S4-H26 -53°; O1-C2-N5-C6 0°; C2-N5-C6-O7 62°; N5-C6-O7-H29 -63°; N17 on C18 equatorial; hydrogen bond N5-H···O16 1.92 Å; hydrogen bond O7-H···O1 2.18 Å | 1.77
3: O1-C2-C3-S4 64°; C2-C3-S4-H26 -59°; O1-C2-N5-C6 5°; C2-N5-C6-O7 161°; N5-C6-O7-H29 165°; hydrogen bond O7-H···N10 2.06 Å; hydrogen bond N17-H···O1 2.13 Å | 20.23
4: O1-C2-C3-S4 91°; C2-C3-S4-H26 66°; O1-C2-N5-C6 2°; C2-N5-C6-O7 60°; N5-C6-O7-H29 -64°; N17 on C18 equatorial; hydrogen bond O7-H···O1 2.18 Å | 21.08
5: O1-C2-C3-S4 -166°; C2-C3-S4-H26 70°; O1-C2-N5-C6 -11°; C2-N5-C6-O7 155°; N5-C6-O7-H29 -70°; N17 on C18 axial | 24.43

CP(C)[C@@H]1CCCC[C@@H](/N=C/[C@@H]2COC[C@H]2S(C)(=O)=O)CC1

1: C1-P2-C4-C5 -54°; C8-C9-N10-C11 -114°; N10-C11-C12-C13 111°; C15-C16-S17-C18 -67° | 0.00
2: C1-P2-C4-C5 -55°; C8-C9-N10-C11 -114°; N10-C11-C12-C13 115°; C15-C16-S17-C18 -176° | 0.39
3: C1-P2-C4-C5 -61°; C8-C9-N10-C11 -115°; N10-C11-C12-C13 -140°; C15-C16-S17-C18 -176° | 0.88
4: C1-P2-C4-C5 -171°; C8-C9-N10-C11 -110°; N10-C11-C12-C13 -105°; C15-C16-S17-C18 58° | 3.56
5: C1-P2-C4-C5 93°; C8-C9-N10-C11 -121°; N10-C11-C12-C13 119°; C15-C16-S17-C18 -65° | 11.09